Computed bond lengths and angles (isolated molecules, atoms numbered as in the SMILES, hydrogens last)

**O=CC[C@H](Cc1ccncc1)c1cccs1**

| bond | length (Å) |
| --- | --- |
| O1=C2 | 1.207 |
| C2-C3 | 1.504 |
| C3-C4 | 1.525 |
| C4-C5 | 1.543 |
| C5-C6 | 1.500 |
| C6:C7 | 1.391 |
| C7:C8 | 1.390 |
| C8:N9 | 1.335 |
| N9:C10 | 1.336 |
| C10:C11 | 1.389 |
| C4-C12 | 1.499 |
| C12:C13 | 1.366 |
| C13:C14 | 1.423 |
| C14:C15 | 1.364 |
| C15:S16 | 1.714 |
| C11:C6 | 1.393 |
| S16:C12 | 1.726 |

| angle | value (degrees) |
| --- | --- |
| O1-C2-C3 | 124.5 |
| C2-C3-C4 | 114.0 |
| C3-C4-C5 | 110.7 |
| C3-C4-C12 | 111.9 |
| C5-C4-C12 | 111.4 |
| C4-C5-C6 | 111.7 |
| C5-C6-C7 | 122.1 |
| C5-C6-C11 | 120.7 |
| C7-C6-C11 | 117.2 |
| C6-C7-C8 | 119.2 |
| C7-C8-N9 | 123.9 |
| C8-N9-C10 | 116.5 |
| N9-C10-C11 | 123.8 |
| C10-C11-C6 | 119.3 |

**C[P@](O/N=C/n1nnnc1OC(F)(F)F)[C@@H](S)B(O)O**

| bond | length (Å) |
| --- | --- |
| C1-P2 | 1.824 |
| P2-O3 | 1.700 |
| O3-N4 | 1.386 |
| N4=C5 | 1.268 |
| C5-N6 | 1.406 |
| N6:N7 | 1.362 |
| N7:N8 | 1.284 |
| N8:N9 | 1.365 |
| N9:C10 | 1.301 |
| C10-O11 | 1.341 |
| O11-C12 | 1.384 |
| C12-F13 | 1.316 |
| C12-F14 | 1.314 |
| C12-F15 | 1.315 |
| P2-C16 | 1.847 |
| C16-S17 | 1.826 |
| C16-B18 | 1.583 |
| B18-O19 | 1.366 |
| B18-O20 | 1.363 |
| C10:N6 | 1.343 |

| angle | value (degrees) |
| --- | --- |
| C1-P2-O3 | 99.7 |
| C1-P2-C16 | 102.2 |
| O3-P2-C16 | 101.3 |
| P2-O3-N4 | 113.1 |
| O3-N4-C5 | 111.3 |
| N4-C5-N6 | 117.7 |
| C5-N6-N7 | 124.9 |
| C5-N6-C10 | 128.7 |
| N7-N6-C10 | 106.4 |
| N6-N7-N8 | 106.4 |
| N7-N8-N9 | 111.9 |
| N8-N9-C10 | 104.3 |
| N9-C10-O11 | 130.1 |
| N9-C10-N6 | 111.0 |

**C[P@](O/N=C\n1nnnc1OC(F)(F)F)[C@@H](S)B(O)O**

| bond | length (Å) |
| --- | --- |
| C1-P2 | 1.820 |
| P2-O3 | 1.690 |
| O3-N4 | 1.385 |
| N4=C5 | 1.273 |
| C5-N6 | 1.411 |
| N6:N7 | 1.363 |
| N7:N8 | 1.281 |
| N8:N9 | 1.366 |
| N9:C10 | 1.301 |
| C10-O11 | 1.340 |
| O11-C12 | 1.375 |
| C12-F13 | 1.317 |
| C12-F14 | 1.317 |
| C12-F15 | 1.321 |
| P2-C16 | 1.850 |
| C16-S17 | 1.826 |
| C16-B18 | 1.592 |
| B18-O19 | 1.362 |
| B18-O20 | 1.353 |
| C10:N6 | 1.344 |

| angle | value (degrees) |
| --- | --- |
| C1-P2-O3 | 94.2 |
| C1-P2-C16 | 99.7 |
| O3-P2-C16 | 98.8 |
| P2-O3-N4 | 111.6 |
| O3-N4-C5 | 112.3 |
| N4-C5-N6 | 125.3 |
| C5-N6-N7 | 120.4 |
| C5-N6-C10 | 133.1 |
| N7-N6-C10 | 106.6 |
| N6-N7-N8 | 106.5 |
| N7-N8-N9 | 111.7 |
| N8-N9-C10 | 104.7 |
| N9-C10-O11 | 129.1 |
| N9-C10-N6 | 110.6 |

**CN(C)[C@H]1C(=O)N[C@@H]1c1ccco1**

| bond | length (Å) |
| --- | --- |
| C1-N2 | 1.455 |
| N2-C3 | 1.458 |
| N2-C4 | 1.439 |
| C4-C5 | 1.544 |
| C5=O6 | 1.202 |
| C5-N7 | 1.369 |
| N7-C8 | 1.460 |
| C8-C9 | 1.481 |
| C9:C10 | 1.356 |
| C10:C11 | 1.434 |
| C11:C12 | 1.353 |
| C12:O13 | 1.363 |
| C8-C4 | 1.563 |
| O13:C9 | 1.362 |

| angle | value (degrees) |
| --- | --- |
| C1-N2-C3 | 110.1 |
| C1-N2-C4 | 110.0 |
| C3-N2-C4 | 110.4 |
| N2-C4-C5 | 115.0 |
| N2-C4-C8 | 115.2 |
| C5-C4-C8 | 85.1 |
| C4-C5-O6 | 136.1 |
| C4-C5-N7 | 91.3 |
| O6-C5-N7 | 132.6 |
| C5-N7-C8 | 95.9 |
| N7-C8-C9 | 113.9 |
| N7-C8-C4 | 87.2 |
| C9-C8-C4 | 118.0 |
| C8-C9-C10 | 133.4 |

**FC(F)(F)[C@H]1CCC[C@H](/N=N/C2CN[C@H]3CCCCC[C@@H]3NC2)C1**

| bond | length (Å) |
| --- | --- |
| F1-C2 | 1.342 |
| C2-F3 | 1.341 |
| C2-F4 | 1.339 |
| C2-C5 | 1.505 |
| C5-C6 | 1.539 |
| C6-C7 | 1.534 |
| C7-C8 | 1.523 |
| C8-C9 | 1.535 |
| C9-N10 | 1.469 |
| N10=N11 | 1.239 |
| N11-C12 | 1.466 |
| C12-C13 | 1.522 |
| C13-N14 | 1.457 |
| N14-C15 | 1.461 |
| C15-C16 | 1.529 |
| C16-C17 | 1.530 |
| C17-C18 | 1.526 |
| C18-C19 | 1.524 |
| C19-C20 | 1.529 |
| C20-C21 | 1.533 |
| C21-N22 | 1.466 |
| N22-C23 | 1.450 |
| C9-C24 | 1.531 |
| C24-C5 | 1.524 |
| C23-C12 | 1.542 |
| C21-C15 | 1.539 |

| angle | value (degrees) |
| --- | --- |
| F1-C2-F3 | 106.9 |
| F1-C2-F4 | 106.8 |
| F1-C2-C5 | 112.2 |
| F3-C2-F4 | 107.0 |
| F3-C2-C5 | 111.6 |
| F4-C2-C5 | 111.9 |
| C2-C5-C6 | 110.8 |
| C2-C5-C24 | 111.4 |
| C6-C5-C24 | 110.8 |
| C5-C6-C7 | 111.3 |
| C6-C7-C8 | 110.5 |
| C7-C8-C9 | 110.7 |
| C8-C9-N10 | 107.5 |
| C8-C9-C24 | 111.7 |

**FC(F)(F)[C@H]1CCC[C@H](/N=N/[C@@H]2CN[C@@H]3CCCCC[C@@H]3NC2)C1**

| bond | length (Å) |
| --- | --- |
| F1-C2 | 1.341 |
| C2-F3 | 1.341 |
| C2-F4 | 1.341 |
| C2-C5 | 1.513 |
| C5-C6 | 1.532 |
| C6-C7 | 1.526 |
| C7-C8 | 1.524 |
| C8-C9 | 1.523 |
| C9-N10 | 1.469 |
| N10=N11 | 1.239 |
| N11-C12 | 1.469 |
| C12-C13 | 1.532 |
| C13-N14 | 1.464 |
| N14-C15 | 1.467 |
| C15-C16 | 1.535 |
| C16-C17 | 1.531 |
| C17-C18 | 1.529 |
| C18-C19 | 1.526 |
| C19-C20 | 1.525 |
| C20-C21 | 1.534 |
| C21-N22 | 1.470 |
| N22-C23 | 1.455 |
| C9-C24 | 1.525 |
| C24-C5 | 1.532 |
| C23-C12 | 1.527 |
| C21-C15 | 1.537 |

| angle | value (degrees) |
| --- | --- |
| F1-C2-F3 | 106.7 |
| F1-C2-F4 | 106.7 |
| F1-C2-C5 | 113.8 |
| F3-C2-F4 | 106.8 |
| F3-C2-C5 | 111.2 |
| F4-C2-C5 | 111.2 |
| C2-C5-C6 | 112.6 |
| C2-C5-C24 | 112.4 |
| C6-C5-C24 | 111.6 |
| C5-C6-C7 | 113.5 |
| C6-C7-C8 | 111.0 |
| C7-C8-C9 | 110.9 |
| C8-C9-N10 | 107.8 |
| C8-C9-C24 | 111.0 |